Calculated positions (Å), a relaxed molecule. Atoms in the order of the SMILES, hydrogens last

CCOC(=O)/C=C\NC(C)=O

Double bonds: C4=O5, C6=C7, C9=O11

C6=C7 Z: C4 and N8 on the same side

atom  x (Å)   y (Å)   z (Å)
C1    -1.795  1.916   -3.564
C2    -1.088  1.808   -2.237
O3    -1.011  0.409   -1.911
C4    -0.401  0.124   -0.753
O5    0.061   0.985   -0.023
C6    -0.366  -1.310  -0.495
C7    0.204   -1.821  0.613
N8    0.799   -1.070  1.593
C9    1.373   -1.646  2.709
C10   1.957   -0.670  3.693
O11   1.386   -2.846  2.881
H12   -2.795  1.492   -3.502
H13   -1.878  2.962   -3.849
H14   -1.241  1.388   -4.338
H15   -1.627  2.322   -1.443
H16   -0.080  2.216   -2.274
H17   -0.813  -1.971  -1.220
H18   0.230   -2.885  0.801
H19   0.798   -0.068  1.454
H20   2.906   -1.062  4.048
H21   2.098   0.321   3.269
H22   1.284   -0.596  4.546